Calculated positions (Å), a molecule relaxed and distorted. Atoms in the order of the SMILES, hydrogens last

CC(=O)O[C@@H](CCN)c1ccc(C(F)(F)F)cc1

8.489 eV higher:
atom x y z
C1 2.933 2.111 -1.932
C2 1.449 2.277 -1.260
O3 0.844 3.121 -0.899
O4 1.127 1.042 -1.006
C5 -0.250 0.728 -0.327
C6 -1.201 0.204 -1.515
C7 -1.652 1.519 -2.492
N8 -2.043 2.646 -1.848
C9 -0.076 -0.193 0.646
C10 -1.008 -0.329 1.677
C11 -0.975 -1.328 2.662
C12 0.104 -2.397 2.540
C13 0.112 -3.603 3.629
F14 1.431 -4.158 3.655
F15 -0.188 -3.100 4.816
F16 -0.742 -4.448 3.184
C17 0.941 -2.513 1.414
C18 0.784 -1.503 0.353
H19 3.469 1.588 -1.454
H20 2.693 1.885 -2.925
H21 3.248 3.170 -1.792
H22 -0.510 1.556 -0.061
H23 -2.210 0.005 -0.952
H24 -0.853 -0.630 -2.010
H25 -0.648 1.607 -3.031
H26 -2.354 0.901 -3.330
H27 -2.617 2.975 -2.557
H28 -1.400 3.239 -1.251
H29 -1.651 0.511 1.759
H30 -1.622 -1.401 3.491
H31 1.615 -3.113 1.318
H32 1.476 -1.470 -0.355

Relaxed:
atom x y z
C1 2.787 2.206 -1.874
C2 1.434 2.157 -1.229
O3 0.772 3.122 -0.938
O4 1.046 0.886 -1.034
C5 -0.244 0.670 -0.421
C6 -1.245 0.278 -1.499
C7 -1.530 1.386 -2.501
N8 -2.132 2.539 -1.838
C9 -0.096 -0.412 0.613
C10 -0.949 -0.415 1.715
C11 -0.882 -1.430 2.659
C12 0.052 -2.449 2.505
C13 0.098 -3.570 3.498
F14 1.317 -4.115 3.585
F15 -0.246 -3.167 4.726
F16 -0.746 -4.560 3.167
C17 0.910 -2.455 1.412
C18 0.834 -1.439 0.468
H19 3.472 1.535 -1.363
H20 2.697 1.870 -2.905
H21 3.160 3.223 -1.854
H22 -0.554 1.596 0.059
H23 -2.177 0.007 -1.002
H24 -0.864 -0.610 -2.010
H25 -0.611 1.631 -3.050
H26 -2.239 1.004 -3.234
H27 -2.596 3.126 -2.516
H28 -1.408 3.105 -1.412
H29 -1.667 0.386 1.837
H30 -1.539 -1.424 3.515
H31 1.638 -3.245 1.303
H32 1.507 -1.436 -0.376